## Acidities of OB(O)C1(Cl)CCC1, computed (gas phase, 298.15 K, ±1.9 kJ/mol)

ion formed: atom, deprotonation enthalpy (kJ/mol)
- [O-]B(O)C1(Cl)CCC1: O, 1471